Electron affinities of radicals (calculated, isolated molecules, 298.15 K, machine-learned potential, ±3 kJ/mol):

radical	anion	electron affinity (kJ/mol)
CC(C)(C)c1nc2ccc(C([NH])=O)cc2[nH]1	CC(C)(C)c1nc2ccc(C([NH-])=O)cc2[nH]1	289
CC(C)(C)C1=Nc2ccc(C(N)=O)cc2[N]1	CC(C)(C)c1nc2ccc(C(N)=O)cc2[n-]1	333